Bond strengths of C=CNC(Br)C=C (calculated, gas phase, 298.15 K, ±0.4 kcal/mol):

bond: radicals formed, bond dissociation enthalpy (kcal/mol)
C-N: vinyl radical ([CH]=C) + C=CC([NH])Br, 101.9
C-N: C=C[NH] + C=C[CH]Br, 61.0
C-Br: C=C[CH]NC=C + bromine atom ([Br]), 52.1
C-C: C=CN[CH]Br + vinyl radical ([CH]=C), 96.9
C-H: [CH]=CNC(Br)C=C + hydrogen atom ([H]), 113.3
C-H: C=[C]NC(Br)C=C + hydrogen atom ([H]), 108.5
N-H: C=C[N]C(Br)C=C + hydrogen atom ([H]), 88.1
C-H: C=CN[C](Br)C=C + hydrogen atom ([H]), 84.2
C-H: C=[C]C(Br)NC=C + hydrogen atom ([H]), 107.5
C-H: [CH]=CC(Br)NC=C + hydrogen atom ([H]), 111.2